**Calculated bond lengths and angles (isolated molecules, atoms numbered as in the SMILES, hydrogens last)**

O=C(Nc1cnc[nH]1)[C@@H]1CCc2n[nH]nc2S1

| bond | length (Å) |
| --- | --- |
| O1=C2 | 1.226 |
| C2-N3 | 1.348 |
| N3-C4 | 1.394 |
| C4:C5 | 1.369 |
| C5:N6 | 1.376 |
| N6:C7 | 1.310 |
| C7:N8 | 1.362 |
| C2-C9 | 1.531 |
| C9-C10 | 1.535 |
| C10-C11 | 1.528 |
| C11-C12 | 1.489 |
| C12:N13 | 1.333 |
| N13:N14 | 1.322 |
| N14:N15 | 1.325 |
| N15:C16 | 1.332 |
| C16-S17 | 1.746 |
| N8:C4 | 1.366 |
| S17-C9 | 1.818 |
| C16:C12 | 1.404 |

| angle | value (degrees) |
| --- | --- |
| O1-C2-N3 | 123.7 |
| O1-C2-C9 | 118.9 |
| N3-C2-C9 | 117.3 |
| C2-N3-C4 | 125.0 |
| N3-C4-C5 | 130.8 |
| N3-C4-N8 | 122.7 |
| C5-C4-N8 | 106.5 |
| C4-C5-N6 | 109.5 |
| C5-N6-C7 | 105.5 |
| N6-C7-N8 | 112.1 |
| C7-N8-C4 | 106.4 |
| C2-C9-C10 | 109.6 |
| C2-C9-S17 | 115.8 |
| C10-C9-S17 | 112.7 |

CP(C)c1cc(C=O)[nH]n1

| bond | length (Å) |
| --- | --- |
| C1-P2 | 1.837 |
| P2-C3 | 1.837 |
| P2-C4 | 1.823 |
| C4:C5 | 1.409 |
| C5:C6 | 1.383 |
| C6-C7 | 1.457 |
| C7=O8 | 1.214 |
| C6:N9 | 1.354 |
| N9:N10 | 1.331 |
| N10:C4 | 1.344 |

| angle | value (degrees) |
| --- | --- |
| C1-P2-C3 | 99.1 |
| C1-P2-C4 | 99.1 |
| C3-P2-C4 | 99.1 |
| P2-C4-C5 | 126.9 |
| P2-C4-N10 | 122.7 |
| C5-C4-N10 | 110.4 |
| C4-C5-C6 | 105.2 |
| C5-C6-C7 | 132.7 |
| C5-C6-N9 | 106.0 |
| C7-C6-N9 | 121.3 |
| C6-C7-O8 | 122.7 |
| C6-N9-N10 | 113.1 |
| N9-N10-C4 | 105.3 |

C#CC/C=C\N[C@@H](C=C)B(O)O

| bond | length (Å) |
| --- | --- |
| C1#C2 | 1.206 |
| C2-C3 | 1.466 |
| C3-C4 | 1.509 |
| C4=C5 | 1.339 |
| C5-N6 | 1.393 |
| N6-C7 | 1.462 |
| C7-C8 | 1.504 |
| C8=C9 | 1.332 |
| C7-B10 | 1.591 |
| B10-O11 | 1.358 |
| B10-O12 | 1.358 |

| angle | value (degrees) |
| --- | --- |
| C1-C2-C3 | 177.7 |
| C2-C3-C4 | 113.7 |
| C3-C4-C5 | 123.8 |
| C4-C5-N6 | 125.5 |
| C5-N6-C7 | 117.9 |
| N6-C7-C8 | 115.3 |
| N6-C7-B10 | 109.5 |
| C8-C7-B10 | 113.0 |
| C7-C8-C9 | 125.2 |
| C7-B10-O11 | 120.4 |
| C7-B10-O12 | 119.3 |
| O11-B10-O12 | 120.3 |

C#C/C=C/S[C@@H](C=C)Oc1ccccc1

| bond | length (Å) |
| --- | --- |
| C1#C2 | 1.208 |
| C2-C3 | 1.422 |
| C3=C4 | 1.342 |
| C4-S5 | 1.742 |
| S5-C6 | 1.836 |
| C6-C7 | 1.495 |
| C7=C8 | 1.331 |
| C6-O9 | 1.399 |
| O9-C10 | 1.371 |
| C10:C11 | 1.393 |
| C11:C12 | 1.385 |
| C12:C13 | 1.393 |
| C13:C14 | 1.387 |
| C14:C15 | 1.394 |
| C15:C10 | 1.390 |

| angle | value (degrees) |
| --- | --- |
| C1-C2-C3 | 178.7 |
| C2-C3-C4 | 122.2 |
| C3-C4-S5 | 122.0 |
| C4-S5-C6 | 99.1 |
| S5-C6-C7 | 110.5 |
| S5-C6-O9 | 112.7 |
| C7-C6-O9 | 109.0 |
| C6-C7-C8 | 124.6 |
| C6-O9-C10 | 119.3 |
| O9-C10-C11 | 114.7 |
| O9-C10-C15 | 124.9 |
| C11-C10-C15 | 120.4 |
| C10-C11-C12 | 119.9 |
| C11-C12-C13 | 120.4 |

C=CCCBc1ccc([N+](=O)[O-])cc1

| bond | length (Å) |
| --- | --- |
| C1=C2 | 1.333 |
| C2-C3 | 1.498 |
| C3-C4 | 1.537 |
| C4-B5 | 1.563 |
| B5-C6 | 1.555 |
| C6:C7 | 1.404 |
| C7:C8 | 1.387 |
| C8:C9 | 1.387 |
| C9-N10 | 1.472 |
| N10=O11 | 1.222 |
| N10-O12 | 1.222 |
| C9:C13 | 1.386 |
| C13:C14 | 1.389 |
| C14:C6 | 1.403 |

| angle | value (degrees) |
| --- | --- |
| C1-C2-C3 | 124.6 |
| C2-C3-C4 | 110.9 |
| C3-C4-B5 | 113.3 |
| C4-B5-C6 | 124.9 |
| B5-C6-C7 | 122.6 |
| B5-C6-C14 | 119.5 |
| C7-C6-C14 | 117.9 |
| C6-C7-C8 | 121.6 |
| C7-C8-C9 | 118.1 |
| C8-C9-N10 | 118.5 |
| C8-C9-C13 | 122.8 |
| N10-C9-C13 | 118.7 |
| C9-N10-O11 | 117.5 |
| C9-N10-O12 | 117.6 |

NCOC(=O)c1cc(C(F)F)c(OC(F)(F)F)c(B(O)O)c1Br

| bond | length (Å) |
| --- | --- |
| N1-C2 | 1.411 |
| C2-O3 | 1.469 |
| O3-C4 | 1.336 |
| C4=O5 | 1.206 |
| C4-C6 | 1.495 |
| C6:C7 | 1.390 |
| C7:C8 | 1.390 |
| C8-C9 | 1.500 |
| C9-F10 | 1.360 |
| C9-F11 | 1.358 |
| C8:C12 | 1.387 |
| C12-O13 | 1.401 |
| O13-C14 | 1.354 |
| C14-F15 | 1.316 |
| C14-F16 | 1.332 |
| C14-F17 | 1.332 |
| C12:C18 | 1.393 |
| C18-B19 | 1.588 |
| B19-O20 | 1.353 |
| B19-O21 | 1.357 |
| C18:C22 | 1.395 |
| C22-Br23 | 1.889 |
| C22:C6 | 1.400 |

| angle | value (degrees) |
| --- | --- |
| N1-C2-O3 | 115.1 |
| C2-O3-C4 | 114.3 |
| O3-C4-O5 | 124.3 |
| O3-C4-C6 | 111.4 |
| O5-C4-C6 | 124.4 |
| C4-C6-C7 | 118.4 |
| C4-C6-C22 | 123.1 |
| C7-C6-C22 | 118.4 |
| C6-C7-C8 | 121.4 |
| C7-C8-C9 | 118.8 |
| C7-C8-C12 | 118.1 |
| C9-C8-C12 | 123.1 |
| C8-C9-F10 | 109.2 |
| C8-C9-F11 | 110.1 |